Calculated bond dissociation enthalpies of CC(C)c1ccns1 (gas phase, 298.15 K, ±1.9 kJ/mol)

bond	radicals formed	bond dissociation enthalpy (kJ/mol)
C-H	CC(C)c1[c]cns1 + hydrogen atom ([H])	485.5
C-H	CC(C)c1c[c]ns1 + hydrogen atom ([H])	461.7
C-C	isopropyl radical (C[CH]C) + [c]1ccns1	443.2
C-H	[CH2]C(C)c1ccns1 + hydrogen atom ([H])	426.6
C-H	C[C](C)c1ccns1 + hydrogen atom ([H])	349.7
C-C	methyl radical ([CH3]) + C[CH]c1ccns1	314.4